Distorted molecules: calculated positions (Å) and forces (meV/Å, ±9); atoms in the order of the SMILES, hydrogens last

C=C(C)C1=CC(=O)C=CC1=O:

Energy above the relaxed shape: 183 meV

Positions:
C1 -0.659 -2.433 -0.049
C2 -0.866 -1.215 0.384
C3 -2.001 -0.807 1.309
C4 0.036 -0.126 -0.075
C5 0.242 0.147 -1.375
C6 1.144 1.167 -1.864
O7 1.343 1.322 -3.041
C8 1.829 2.079 -0.842
C9 1.563 1.857 0.461
C10 0.694 0.739 0.958
O11 0.586 0.564 2.145
H12 -1.306 -3.267 0.242
H13 0.132 -2.677 -0.722
H14 -2.594 -1.702 1.545
H15 -2.682 -0.113 0.827
H16 -1.657 -0.382 2.223
H17 -0.199 -0.443 -2.162
H18 2.465 2.824 -1.230
H19 2.009 2.447 1.254

Forces:
C1 -633 -1846 -100
C2 -274 1919 629
C3 -316 -1283 -687
C4 -310 130 423
C5 -144 -750 67
C6 950 1530 1581
O7 179 61 -1186
C8 -1682 -2040 189
C9 258 121 -172
C10 547 632 -1287
O11 -219 -291 742
H12 201 401 -39
H13 491 -13 -273
H14 189 236 -8
H15 78 228 -157
H16 365 352 553
H17 -250 -134 13
H18 609 754 -233
H19 -39 -5 -55

Bond to hydrogen, length, relaxed length, force on H away from its neighbour:
C1–H12 1.095 1.081 -435
C1–H13 1.067 1.081 539
C3–H14 1.099 1.088 -296
C3–H15 1.085 1.091 167
C3–H16 1.065 1.087 733
C5–H17 1.078 1.082 166
C8–H18 1.054 1.081 987
C9–H19 1.084 1.082 -59

C=C[C@@H](COC)C[C@H](C=C)[C@H]1CO1:

Energy above the relaxed shape: 4816 meV

Positions:
C1 -0.961 0.729 2.876
C2 -0.130 0.190 2.016
C3 -0.493 -0.411 0.793
C4 -2.012 -0.701 0.653
O5 -2.229 -1.781 -0.507
C6 -3.600 -1.976 -0.480
C7 -0.093 0.341 -0.382
C8 1.175 0.686 -0.650
C9 1.529 1.511 -1.982
C10 1.883 2.717 -2.024
C11 2.084 -0.546 -0.739
C12 3.519 -0.438 -0.297
O13 2.593 -1.183 0.408
H14 -2.034 0.778 2.882
H15 -0.514 1.168 3.829
H16 0.812 0.274 2.156
H17 0.058 -1.471 0.787
H18 -2.662 0.119 0.637
H19 -2.248 -1.384 1.602
H20 -4.328 -1.201 -0.545
H21 -3.826 -2.594 0.517
H22 -3.787 -2.705 -1.289
H23 -0.565 -0.153 -1.377
H24 -0.709 1.357 -0.406
H25 1.560 1.376 0.142
H26 1.106 1.017 -2.860
H27 1.926 3.289 -2.873
H28 2.085 3.255 -1.017
H29 1.812 -1.254 -1.440
H30 4.117 -1.266 -0.883
H31 3.817 0.379 0.003

Forces:
C1 480 1349 3260
C2 -5049 629 296
C3 -1290 -4508 -1697
C4 2064 -5929 1486
O5 433 4374 2114
C6 -528 -4627 1440
C7 -8598 1551 -4302
C8 9005 2275 -1191
C9 -3972 -5871 1145
C10 1602 4339 4082
C11 1438 1953 1322
C12 -2600 -10762 -6666
O13 -1523 -8 2619
H14 -241 -269 -491
H15 -629 -483 -1383
H16 6256 438 1240
H17 -1197 1899 -194
H18 -906 1159 -706
H19 32 1628 -1782
H20 98 1276 -125
H21 -25 1285 -1752
H22 -210 391 223
H23 912 531 2156
H24 737 -1708 380
H25 131 -633 -204
H26 569 -42 -114
H27 294 1169 -1946
H28 -140 -758 -1851
H29 -428 -1124 -1749
H30 -77 2614 1110
H31 3362 7861 3276

Bond to hydrogen, length, relaxed length, force on H away from its neighbour:
C1–H14 1.074 1.081 226
C1–H15 1.140 1.080 -1588
C2–H16 0.956 1.084 6384
C3–H17 1.195 1.093 -2236
C4–H18 1.046 1.100 1482
C4–H19 1.193 1.097 -2356
C6–H20 1.065 1.094 869
C6–H21 1.195 1.094 -2122
C6–H22 1.105 1.086 -386
C7–H23 1.207 1.092 -2351
C7–H24 1.188 1.094 -1850
C8–H25 1.119 1.094 -490
C9–H26 1.093 1.087 -110
C10–H27 1.025 1.080 2277
C10–H28 1.159 1.083 -1984
C11–H29 1.033 1.087 2070
C12–H30 1.178 1.081 -2430
C12–H31 0.920 1.083 9139

C=C[C@@H](CCl)OC/C=C\F:

Energy above the relaxed shape: 9233 meV

Positions:
C1 2.509 1.310 0.349
C2 1.697 0.068 0.070
C3 0.624 0.015 -0.986
C4 1.099 -1.047 -2.051
Cl5 0.068 -1.076 -3.398
O6 -0.290 -0.531 -0.369
C7 -1.148 0.403 0.383
C8 -2.236 -0.552 0.799
C9 -2.908 -0.255 2.238
F10 -2.016 0.334 3.061
H11 3.197 1.392 1.286
H12 2.201 1.934 -0.110
H13 2.043 -0.789 0.360
H14 0.578 0.901 -1.356
H15 1.251 -2.215 -1.544
H16 2.015 -0.672 -2.553
H17 -1.190 1.101 -0.166
H18 -0.365 0.628 1.190
H19 -3.133 -0.694 0.096
H20 -3.817 -0.681 2.394

Forces:
C1 3703 -18716 10801
C2 3961 9428 -1261
C3 9366 -4406 -924
C4 2371 -996 1625
Cl5 -1985 -452 -1519
O6 -9295 -3482 3091
C7 4297 -11949 8399
C8 -5691 3765 4720
C9 7580 89 -7844
F10 -1852 -593 655
H11 -1243 -133 -2261
H12 -6129 14820 -9678
H13 1461 -4953 2312
H14 -1324 5721 -2999
H15 -474 3629 -1387
H16 76 -615 1091
H17 -2271 9749 -7244
H18 -1950 357 -199
H19 1762 -375 679
H20 -2363 -887 1940

Bond to hydrogen, length, relaxed length, force on H away from its neighbour:
C1–H11 1.165 1.080 -2561
C1–H12 0.834 1.082 18687
C2–H13 0.969 1.084 5596
C3–H14 0.961 1.096 6491
C4–H15 1.282 1.087 -3910
C4–H16 1.110 1.086 -639
C7–H17 0.889 1.097 12235
C7–H18 1.147 1.092 -1401
C8–H19 1.148 1.080 -1745
C9–H20 1.016 1.078 2784

CSCO[SiH2]C=O:

Energy above the relaxed shape: 824 meV

Positions:
C1 1.316 -0.961 1.399
S2 -0.282 -1.439 0.718
C3 0.086 -1.346 -1.024
O4 0.253 -0.043 -1.441
Si5 -0.883 1.197 -1.223
C6 -0.895 1.837 0.535
O7 -1.850 2.684 0.797
H8 1.226 -0.952 2.553
H9 2.056 -1.790 1.202
H10 1.562 0.058 0.986
H11 0.995 -1.856 -1.229
H12 -0.827 -1.777 -1.427
H13 -0.571 2.223 -2.075
H14 -2.191 0.605 -1.413
H15 -0.079 1.672 1.396

Forces:
C1 434 -192 1340
S2 -149 -344 944
C3 -1016 537 832
O4 -304 2168 -671
Si5 510 -3274 1421
C6 -1739 3458 2874
O7 3383 -3201 -972
H8 -33 328 -1923
H9 -517 1239 -172
H10 257 -1265 608
H11 470 -791 -400
H12 204 -409 -592
H13 591 1643 -1429
H14 -513 -18 -206
H15 -1579 124 -1654

Bond to hydrogen, length, relaxed length, force on H away from its neighbour:
C1–H8 1.158 1.086 -1912
C1–H9 1.129 1.088 -1219
C1–H10 1.127 1.086 -1311
C3–H11 1.062 1.088 859
C3–H12 1.087 1.091 210
Si5–H13 1.370 1.470 2254
Si5–H14 1.448 1.473 498
C6–H15 1.198 1.110 -2282

C=C/C=C(/C)C(=O)c1ccncc1:

Energy above the relaxed shape: 8474 meV

Positions:
C1 -1.550 2.934 -0.705
C2 -0.977 1.629 -0.631
C3 0.079 1.165 -1.408
C4 0.905 0.231 -1.611
C5 1.969 -0.244 -2.380
C6 0.126 -1.118 -0.709
O7 -0.250 -2.127 -1.393
C8 -0.136 -1.031 0.715
C9 -1.007 -2.064 1.046
C10 -1.027 -2.015 2.703
N11 -0.453 -1.211 3.438
C12 0.185 -0.283 3.050
C13 0.633 -0.016 1.479
H14 -2.313 3.253 -0.122
H15 -0.908 3.751 -1.119
H16 -1.652 1.043 -0.341
H17 0.670 1.932 -2.020
H18 1.660 -1.066 -3.143
H19 2.293 0.750 -2.819
H20 2.777 -0.697 -1.757
H21 -1.371 -2.939 0.393
H22 -1.763 -2.802 3.059
H23 0.727 0.433 3.511
H24 1.310 0.531 1.062

Forces:
C1 5868 -2043 -1496
C2 274 7396 -2348
C3 2926 6448 -3167
C4 -3688 -9105 5557
C5 2164 220 -2515
C6 1089 -1439 -5284
O7 1304 3126 1785
C8 1669 1144 -1274
C9 846 528 6891
C10 -5350 -6609 -7839
N11 -2745 -2817 5740
C12 7109 7264 -9406
C13 -8912 -8274 5622
H14 -2531 369 1512
H15 -731 -759 97
H16 -4778 -5413 3116
H17 -1634 908 426
H18 404 1717 1151
H19 646 -1444 -568
H20 -529 536 -441
H21 542 1982 1199
H22 1282 987 313
H23 1011 1726 3028
H24 3764 3554 -2098

Bond to hydrogen, length, relaxed length, force on H away from its neighbour:
C1–H14 1.012 1.079 2896
C1–H15 1.119 1.082 -1010
C2–H16 0.940 1.082 7769
C3–H17 1.145 1.086 -463
C5–H18 1.163 1.090 -2075
C5–H19 1.134 1.088 -861
C5–H20 1.116 1.091 -847
C9–H21 1.151 1.081 -2359
C10–H22 1.135 1.082 -1418
C12–H23 1.009 1.081 3150
C13–H24 0.965 1.080 5561

OCCCOCOCc1ccccc1:

Energy above the relaxed shape: 666 meV

Positions:
O1 0.864 -2.290 -1.060
C2 -0.187 -3.218 -1.169
C3 -1.547 -2.675 -0.751
C4 -1.609 -2.361 0.751
O5 -0.616 -1.393 1.069
C6 -1.110 -0.096 1.385
O7 -1.651 0.565 0.272
C8 -0.767 0.830 -0.766
C9 0.421 1.706 -0.323
C10 1.715 1.301 -0.443
C11 2.728 2.101 -0.041
C12 2.555 3.299 0.577
C13 1.239 3.712 0.710
C14 0.179 2.944 0.260
H15 0.775 -1.879 -0.212
H16 -0.203 -3.614 -2.182
H17 0.107 -4.135 -0.540
H18 -2.292 -3.469 -0.938
H19 -1.804 -1.829 -1.382
H20 -1.420 -3.231 1.289
H21 -2.565 -1.959 0.966
H22 -0.283 0.464 1.772
H23 -1.939 -0.145 2.114
H24 -1.359 1.384 -1.530
H25 -0.360 -0.025 -1.179
H26 1.877 0.314 -0.910
H27 3.779 1.740 -0.128
H28 3.306 3.912 0.899
H29 1.014 4.721 1.186
H30 -0.865 3.298 0.411

Forces:
O1 212 -4 -1132
C2 551 -1708 1038
C3 -50 -937 216
C4 398 1534 -2398
O5 148 812 780
C6 -656 -628 -548
O7 -994 -418 878
C8 556 2949 -39
C9 -1973 240 71
C10 -583 -2165 -1306
C11 3921 -815 265
C12 -2701 -367 -574
C13 -824 2274 1000
C14 -1039 434 364
H15 -117 376 806
H16 -19 370 -174
H17 -712 1034 -531
H18 200 264 -32
H19 -77 213 181
H20 351 -1457 1114
H21 -1064 263 470
H22 595 114 303
H23 389 -100 -305
H24 390 -471 490
H25 597 -1995 -973
H26 269 605 319
H27 -938 169 -136
H28 1933 1159 694
H29 317 -1440 -635
H30 921 -305 -205

Bond to hydrogen, length, relaxed length, force on H away from its neighbour:
O1–H15 0.947 0.964 896
C2–H16 1.088 1.088 28
C2–H17 1.150 1.097 -1297
C3–H18 1.105 1.093 -319
C3–H19 1.086 1.091 79
C4–H20 1.040 1.092 1859
C4–H21 1.059 1.091 1156
C6–H22 1.071 1.090 628
C6–H23 1.105 1.091 -489
C8–H24 1.114 1.088 -778
C8–H25 1.033 1.091 2275
C10–H26 1.104 1.083 -636
C11–H27 1.115 1.082 -929
C12–H28 1.021 1.082 2335
C13–H29 1.138 1.081 -1605
C14–H30 1.113 1.082 -989